Reaction energies (calculated, isolated molecules, 298.15 K, ±1.8 to 5 kJ/mol):

reaction                                                                                                               ΔH (kJ/mol)  Gibbs energy of reaction (kJ/mol)
CC(=O)CC(N)C#N + O → CC(=O)CC(N)C(N)=O                                                                                 -95          -45
CC(=O)CC(N)C#N + ClCl → CC(=O)CC(N)(Cl)C#N + Cl                                                                        -122         -118
C#Cc1cccc(C=C)c1C + BrBr → C#Cc1cccc(C(Br)CBr)c1C                                                                      -112         -62
C#Cc1cccc(C=C)c1C + O → C#Cc1cccc(CCO)c1C                                                                              -32          14
COc1cc(O)ccc1C(=O)O → COc1cccc(O)c1 + O=C=O                                                                            -23          -68
COc1cc(O)ccc1C(=O)O + ClCl → COc1cc(O)cc(Cl)c1C(=O)O + Cl                                                              -98          -98
O=C(CCl)C1CO1 + C → CC(=O)C1CO1 + CCl                                                                                  -3           -9
O=C(CCl)C1CO1 + [H][H] → OC(CCl)C1CO1                                                                                  -87          -48
NC(=O)CNc1cccc(Cl)c1 + C → CC(N)=O + CNc1cccc(Cl)c1                                                                    22           5
NC(=O)CNc1cccc(Cl)c1 + ClCl → NC(=O)C(Cl)Nc1cccc(Cl)c1 + Cl                                                            -130         -128
CC1CCC(Sc2cccc(CCC(Cl)c3cc(F)[nH]n3)c2)C1 + ClCl → CC1CCC(Sc2cccc(CCC(Cl)c3cc(F)[nH]n3)c2)C1Cl + Cl                    -135         -131
CC1CCC(Sc2cccc(CCC(Cl)c3cc(F)[nH]n3)c2)C1 + O[N+](=O)[O-] → CC1CCC(Sc2cc(CCC(Cl)c3cc(F)[nH]n3)ccc2[N+](=O)[O-])C1 + O  -116         -108
COC(NC(=O)c1ccccc1)OC + ClCl → COC(NC(=O)c1ccc(Cl)cc1)OC + Cl                                                          -122         -120
COC(NC(=O)c1ccccc1)OC + O → COC(N)OC + O=C(O)c1ccccc1                                                                  7            1
O=[N+]([O-])c1ccc(C2CCCCC2)cc1 + ClCl → O=[N+]([O-])c1ccc(C2CCCCC2)c(Cl)c1 + Cl                                        -116         -113
O=[N+]([O-])c1ccc(C2CCCCC2)cc1 + O[N+](=O)[O-] → O=[N+]([O-])c1ccc(C2CCCCC2)c([N+](=O)[O-])c1 + O                      -104         -97
N#CCON=O + C → CC#N + CON=O                                                                                            -12          -18
N#CCON=O + O → NC(=O)CON=O                                                                                             -97          -50
CSc1ccc2ccc(C(C)C)cc2n1 + O[N+](=O)[O-] → CSc1nc2cc(C(C)C)ccc2cc1[N+](=O)[O-] + O                                      -108         -99
CSc1ccc2ccc(C(C)C)cc2n1 + ClCl → CC(C)c1ccc2ccc(SCCl)nc2c1 + Cl                                                        -109         -104
C=C=CC1CC1 + [H][H] → C=C=CC(C)C                                                                                       -157         -124
C=C=CC1CC1 + C=CC=C → C1=CCC(=CC2CC2)CC1                                                                               -209         -148
COC(=O)c1cc(OC(C(C)=O)C(F)F)nc(C#CC(F)F)c1C + CO → COC(=O)c1cc(OC(C(F)F)C(C)(O)OC)nc(C#CC(F)F)c1C                      -35          24
COC(=O)c1cc(OC(C(C)=O)C(F)F)nc(C#CC(F)F)c1C + ClCl → COC(=O)c1cc(OC(Cl)(C(C)=O)C(F)F)nc(C#CC(F)F)c1C + Cl              -108         -102